# Computed bonds broken and formed (isolated molecules, 298.15 K, bond dissociation enthalpies in kJ/mol, from a machine-learned potential, ±2 kJ/mol)

C=COC(F)(F)F + CCl (chloromethane) → C (methane) + FC(F)(F)OC=CCl; broken H-C in C=COC(F)(F)F 481.0, C-Cl in CCl (chloromethane) 349.7; formed H-C in C (methane) 438.0, C-Cl in FC(F)(F)OC=CCl 400.2; ΔH 830.7 - 838.2 = -7.5 kJ/mol

CC(=O)COC(=O)CF + C (methane) → CC(=O)COC(C)=O + CF (fluoromethane); broken C-C in CC(=O)COC(=O)CF 386.7, C-H in C (methane) 438.0; formed C-C in CC(=O)COC(C)=O 402.0, C-H in CF (fluoromethane) 422.7; ΔH 824.7 - 824.7 = 0.0 kJ/mol